A relaxed molecule, computed positions (Å). Atoms in the order of the SMILES, hydrogens last

O=C(O)/C=C/COC(F)(F)F

| atom | x (Å) | y (Å) | z (Å) |
| --- | --- | --- | --- |
| O1 | -1.192 | -3.209 | 0.696 |
| C2 | -1.436 | -2.357 | -0.121 |
| O3 | -2.373 | -2.510 | -1.078 |
| C4 | -0.778 | -1.038 | -0.219 |
| C5 | 0.174 | -0.723 | 0.656 |
| C6 | 0.922 | 0.560 | 0.687 |
| O7 | 0.454 | 1.399 | -0.372 |
| C8 | 1.059 | 2.590 | -0.456 |
| F9 | 2.376 | 2.480 | -0.661 |
| F10 | 0.533 | 3.251 | -1.469 |
| F11 | 0.906 | 3.322 | 0.653 |
| H12 | -2.754 | -3.387 | -0.946 |
| H13 | -1.096 | -0.366 | -1.001 |
| H14 | 0.443 | -1.446 | 1.418 |
| H15 | 0.768 | 1.060 | 1.645 |
| H16 | 1.991 | 0.375 | 0.564 |

Bonds of each atom but hydrogen, with their lengths:
O1: C2 1.205
C2: O1 1.205, O3 1.348, C4 1.477
O3: C2 1.348, H12 0.965
C4: C2 1.477, C5 1.331, H13 1.079
C5: C4 1.331, C6 1.485, H14 1.084
C6: C5 1.485, O7 1.430, H15 1.092, H16 1.092
O7: C6 1.430, C8 1.338
C8: O7 1.338, F9 1.337, F10 1.319, F11 1.338
F9: C8 1.337
F10: C8 1.319
F11: C8 1.338